Computed positions (Å), a relaxed molecule. Atoms in the order of the SMILES, hydrogens last

C=C[C@H](OC(=O)CSC)OC(F)(F)F:

Bonds of each atom but hydrogen, with their lengths:
C1: C2 1.330, H15 1.079, H16 1.081
C2: C1 1.330, C3 1.487, H17 1.082
C3: C2 1.487, O4 1.428, O10 1.414, H18 1.088
O4: C3 1.428, C5 1.349
C5: O4 1.349, O6 1.205, C7 1.499
O6: C5 1.205
C7: C5 1.499, S8 1.809, H19 1.086, H20 1.089
S8: C7 1.809, C9 1.801
C9: S8 1.801, H21 1.088, H22 1.086, H23 1.089
O10: C3 1.414, C11 1.347
C11: O10 1.347, F12 1.334, F13 1.318, F14 1.336
F12: C11 1.334
F13: C11 1.318
F14: C11 1.336

Angles: C1–C2–C3 122°, C2–C3–O4 110°, C2–C3–O10 108°, O4–C3–O10 106°, C3–O4–C5 116°, O4–C5–O6 124°, O4–C5–C7 111°, O6–C5–C7 125°, C5–C7–S8 110°, C7–S8–C9 100°, C3–O10–C11 116°, O10–C11–F12 113°, O10–C11–F13 108°, O10–C11–F14 112°, F12–C11–F13 109°, F12–C11–F14 107°, F13–C11–F14 109°

C3 [C@H]: H18, O4, O10 anticlockwise seen from C2

Positions:
C1 2.310 -0.544 -1.410
C2 2.067 -0.385 -0.112
C3 0.891 -1.014 0.546
O4 -0.039 -0.007 0.945
C5 -1.015 0.268 0.056
O6 -1.158 -0.312 -0.991
C7 -1.860 1.417 0.518
S8 -1.161 2.970 -0.091
C9 -1.509 2.786 -1.848
O10 1.328 -1.629 1.742
C11 0.611 -2.697 2.143
F12 -0.686 -2.423 2.289
F13 1.094 -3.099 3.301
F14 0.693 -3.708 1.274
H15 3.150 -0.062 -1.885
H16 1.667 -1.157 -2.026
H17 2.685 0.237 0.522
H18 0.391 -1.727 -0.107
H19 -1.861 1.483 1.602
H20 -2.874 1.293 0.142
H21 -1.132 3.686 -2.329
H22 -1.006 1.916 -2.259
H23 -2.581 2.710 -2.021